## Computed reaction energies (gas phase, 298.15 K, from a machine-learned potential, ±0.8 kcal/mol)

| reaction | reaction enthalpy (kcal/mol) | ΔG (kcal/mol) |
| --- | --- | --- |
| CC(C)c1scnc1S + nitric acid (O[N+](=O)[O-]) = CC(C)c1sc([N+](=O)[O-])nc1S + water (O) | -23.9 | -22.6 |
| CC(C)n1c(N)nnc1S(=O)(=O)Nc1nnc(C(N)O)o1 = CC(C)n1c(N)nnc1S(=O)(=O)Nc1nnc(C(N)=O)o1 + hydrogen ([H][H]) | 1.4 | -7.3 |
| CC(C)n1ccc(S)c1 + chlorine (ClCl) = CC(C)(Cl)n1ccc(S)c1 + hydrogen chloride (Cl) | -30.1 | -28.8 |
| CC(C)n1cccc1P(C)CN(C)C + chlorine (ClCl) = CC(CCl)n1cccc1P(C)CN(C)C + hydrogen chloride (Cl) | -27.1 | -26.6 |